## Proton affinities of Cc1ccc(C2=CCCC2CCO)cc1 (calculated, isolated molecules, 298.15 K, machine-learned potential, ±3 kJ/mol)

{"ion_formed": "Cc1ccc(C2=CCCC2CC[OH2+])cc1", "atom": "O", "proton_affinity_kj_per_mol": 859}